Conformers (calculated, isolated molecules, atoms numbered as in the SMILES, hydrogens last, ±0.1 kcal/mol)

COC(=O)[C@@H]1C[C@@H]2[C@H](SC)CCS[C@]21F:

conformer,shape,relative energy (kcal/mol)
1,C1-O2-C3-O4 2°; O2-C3-C5-C6 166°; C7-C8-S9-C10 155°; C6 on C7 equatorial; S9 on C8 axial; F15 on C14 axial; C5 on C14 equatorial,0.00
2,C1-O2-C3-O4 2°; O2-C3-C5-C6 166°; C7-C8-S9-C10 79°,0.64
3,C1-O2-C3-O4 -1°; O2-C3-C5-C6 -9°; C7-C8-S9-C10 156°; C6 on C7 equatorial; S9 on C8 axial; F15 on C14 axial; C5 on C14 equatorial,1.04
4,C1-O2-C3-O4 2°; O2-C3-C5-C6 165°; C7-C8-S9-C10 169°,1.50
5,C1-O2-C3-O4 2°; O2-C3-C5-C6 167°; C7-C8-S9-C10 85°; C6 on C7 equatorial; S9 on C8 axial; F15 on C14 axial; C5 on C14 equatorial,1.70

COC(=O)[C@@H]1C[C@@H]2C[C@@H](N)C[C@]2(C(C)(C)C)C1:

conformer,shape,relative energy (kcal/mol)
1,C1-O2-C3-O4 0°; O2-C3-C5-C6 -132°; C8-C9-N10-H28 -64°; C11-C12-C13-C14 64°,0.00
2,C1-O2-C3-O4 1°; O2-C3-C5-C6 -138°; C8-C9-N10-H28 51°; C11-C12-C13-C14 -55°,0.04
3,C1-O2-C3-O4 0°; O2-C3-C5-C6 -119°; C8-C9-N10-H28 -178°; C11-C12-C13-C14 -176°,0.08
4,C1-O2-C3-O4 0°; O2-C3-C5-C6 57°; C8-C9-N10-H28 178°; C11-C12-C13-C14 -55°,0.89
5,C1-O2-C3-O4 0°; O2-C3-C5-C6 124°; C8-C9-N10-H28 64°; C11-C12-C13-C14 -176°,1.78

COC(=O)[C@@H]1C[C@@H]2C[C@H](N)C[C@]2(C(C)(C)C)C1:

conformer,shape,relative energy (kcal/mol)
1,C1-O2-C3-O4 0°; O2-C3-C5-C6 168°; C8-C9-N10-H28 -49°; C11-C12-C13-C14 171°,0.00
2,C1-O2-C3-O4 3°; O2-C3-C5-C6 139°; C8-C9-N10-H28 64°; C11-C12-C13-C14 -69°,0.05
3,C1-O2-C3-O4 -1°; O2-C3-C5-C6 -93°; C8-C9-N10-H28 -55°; C11-C12-C13-C14 58°,1.67
4,C1-O2-C3-O4 0°; O2-C3-C5-C6 -141°; C8-C9-N10-H28 63°; C11-C12-C13-C14 -64°,1.73
5,C1-O2-C3-O4 0°; O2-C3-C5-C6 -131°; C8-C9-N10-H28 -63°; C11-C12-C13-C14 176°,1.87

COC(=O)[C@@H]1C[C@@H]2C[C@]2(OCc2c(P(C)C)c[nH]c2CCO)CN1:

conformer,shape,relative energy (kcal/mol)
1,C1-O2-C3-O4 1°; O2-C3-C5-C6 -41°; C8-C9-O10-C11 136°; C9-O10-C11-C12 176°; O10-C11-C12-C13 -84°; hydrogen bond O22-H···O10 1.94 Å,0.00
2,C1-O2-C3-O4 -1°; O2-C3-C5-C6 -89°; C8-C9-O10-C11 -71°; C9-O10-C11-C12 -74°; O10-C11-C12-C13 124°; hydrogen bond N18-H···O22 2.15 Å,4.10
3,C1-O2-C3-O4 1°; O2-C3-C5-C6 -44°; C8-C9-O10-C11 -74°; C9-O10-C11-C12 -81°; O10-C11-C12-C13 -45°,4.55
4,C1-O2-C3-O4 -1°; O2-C3-C5-C6 85°; C8-C9-O10-C11 136°; C9-O10-C11-C12 169°; O10-C11-C12-C13 -75°,5.91
5,C1-O2-C3-O4 1°; O2-C3-C5-C6 161°; C8-C9-O10-C11 145°; C9-O10-C11-C12 -71°; O10-C11-C12-C13 115°,6.28